## Calculated conformers of CC(C)(C)[C@H]1OCC[C@H]2S[C@@H](S)N[C@@H]21 (isolated molecules, atoms numbered as in the SMILES, hydrogens last, from a machine-learned potential, ±0.1 kcal/mol)

| conformer | shape | relative energy (kcal/mol) |
| --- | --- | --- |
| 1 | C1-C2-C5-O6 -70°; S10-C11-S12-H31 -25°; C2 on C5 equatorial; S10 on C9 equatorial; N13 on C14 equatorial | 0.00 |
| 2 | C1-C2-C5-O6 168°; S10-C11-S12-H31 45°; C2 on C5 equatorial; S10 on C9 equatorial; N13 on C14 equatorial | 0.35 |
| 3 | C1-C2-C5-O6 172°; S10-C11-S12-H31 -43°; C2 on C5 equatorial; S10 on C9 equatorial; N13 on C14 equatorial | 2.37 |
| 4 | C1-C2-C5-O6 177°; S10-C11-S12-H31 -174° | 4.22 |
| 5 | C1-C2-C5-O6 -178°; S10-C11-S12-H31 -165° | 4.82 |